Geometry of CSC/C=N/CF, C4H8FNS, calculated (gas phase, Å, at the energy minimum)

Rotational constants (GHz): 4.563, 0.966, 0.923

15
CSC/C=N/CF
C -0.6389 2.2202 -0.1670
S -1.8073 1.2855 0.8342
C -1.5830 -0.3478 0.0862
C -0.2189 -0.8724 0.3793
N 0.6406 -0.9765 -0.5495
C 1.9507 -1.4407 -0.2427
F 2.1583 -1.7455 1.0957
H 0.3759 1.8536 -0.0348
H -0.9124 2.1732 -1.2186
H -0.6961 3.2510 0.1735
H -1.7481 -0.2954 -0.9882
H -2.3450 -0.9796 0.5416
H 0.0108 -1.1107 1.4168
H 2.1444 -2.3466 -0.8138
H 2.6688 -0.6684 -0.5127